Calculated bond strengths (gas phase, 298.15 K, some bonds left out, ±0.5 kcal/mol)

CSC1C=C1OC(F)(F)F

bond	radicals formed	bond dissociation enthalpy (kcal/mol)
C-S	C[S] + FC(F)(F)OC1=C[CH]1	68.6
C-S	methyl radical ([CH3]) + FC(F)(F)OC1=CC1[S]	72.0
C-H	CS[C]1C=C1OC(F)(F)F + hydrogen atom ([H])	93.9
C-H	[CH2]SC1C=C1OC(F)(F)F + hydrogen atom ([H])	93.9
C-O	CSC1[C]=C1 + [O]C(F)(F)F	101.1
C-H	CSC1[C]=C1OC(F)(F)F + hydrogen atom ([H])	110.6
C-F	CSC1C=C1O[C](F)F + fluorine atom ([F])	127.8

CC(=O)C=CC(O)S(C)(=O)=O

bond	radicals formed	bond dissociation enthalpy (kcal/mol)
C-S	CC(=O)C=C[CH]O + C[S](=O)=O	49.8
C-H	CC(=O)C=C[C](O)S(C)(=O)=O + hydrogen atom ([H])	78.8
C-O	CC(=O)C=C[CH]S(C)(=O)=O + hydroxyl radical ([OH])	82.0
C-C	methyl radical ([CH3]) + CS(=O)(=O)C(O)C=C[C]=O	85.0
C-H	[CH2]C(=O)C=CC(O)S(C)(=O)=O + hydrogen atom ([H])	95.7
C-C	[CH]=CC(C)=O + CS(=O)(=O)[CH]O	96.1
C-C	acetyl radical (C[C]=O) + [CH]=CC(O)S(C)(=O)=O	96.5
C-H	[CH2]S(=O)(=O)C(O)C=CC(C)=O + hydrogen atom ([H])	104.9
C-H	CC(=O)[C]=CC(O)S(C)(=O)=O + hydrogen atom ([H])	107.2
C-H	CC(=O)C=[C]C(O)S(C)(=O)=O + hydrogen atom ([H])	108.3

C[Si](C)(C)C=CC(=O)O

bond	radicals formed	bond dissociation enthalpy (kcal/mol)
C-Si	methyl radical ([CH3]) + C[Si](C)C=CC(=O)O	89.9
C-C	[CH]=C[Si](C)(C)C + O=[C]O	100.6
C-H	[CH2][Si](C)(C)C=CC(=O)O + hydrogen atom ([H])	100.7
C-H	C[Si](C)(C)[C]=CC(=O)O + hydrogen atom ([H])	102.1
C-Si	C[Si](C)C + [CH]=CC(=O)O	102.6
C-O	C[Si](C)(C)C=C[C]=O + hydroxyl radical ([OH])	108.1
C-H	C[Si](C)(C)C=[C]C(=O)O + hydrogen atom ([H])	108.2
O-H	C[Si](C)(C)C=CC([O])=O + hydrogen atom ([H])	109.6

C=CC(N)C(=O)NCF

bond	radicals formed	bond dissociation enthalpy (kcal/mol)
C-C	C=C[CH]N + O=[C]NCF	68.2
C-N	C=C[CH]C(=O)NCF + amino radical ([NH2])	70.0
C-H	C=C[C](N)C(=O)NCF + hydrogen atom ([H])	75.5
C-C	vinyl radical ([CH]=C) + N[CH]C(=O)NCF	82.9
C-N	C=CC(N)[C]=O + [NH]CF	97.2
C-H	C=CC(N)C(=O)N[CH]F + hydrogen atom ([H])	98.6
N-H	C=CC([NH])C(=O)NCF + hydrogen atom ([H])	101.4
C-N	C=CC(N)C([NH])=O + [CH2]F	103.8
C-F	[CH2]NC(=O)C(N)C=C + fluorine atom ([F])	108.7
C-H	C=[C]C(N)C(=O)NCF + hydrogen atom ([H])	110.3
C-H	[CH]=CC(N)C(=O)NCF + hydrogen atom ([H])	110.6
N-H	C=CC(N)C(=O)[N]CF + hydrogen atom ([H])	111.4

CC(=O)NCC=NC[N+](=O)[O-]

bond	radicals formed	bond dissociation enthalpy (kcal/mol)
C-N	[CH2]N=CCNC(C)=O + O=[N+][O-]	47.4
C-N	CC(=O)NCC=[N] + [CH2][N+](=O)[O-]	75.4
C-H	CC(=O)N[CH]C=NC[N+](=O)[O-] + hydrogen atom ([H])	78.1
C-N	CC([NH])=O + [CH2]C=NC[N+](=O)[O-]	86.0
C-C	[CH2]NC(C)=O + [CH]=NC[N+](=O)[O-]	86.9
C-H	CC(=O)NCC=N[CH][N+](=O)[O-] + hydrogen atom ([H])	87.2
C-C	methyl radical ([CH3]) + O=[C]NCC=NC[N+](=O)[O-]	89.4
C-N	acetyl radical (C[C]=O) + [NH]CC=NC[N+](=O)[O-]	97.8
C-H	[CH2]C(=O)NCC=NC[N+](=O)[O-] + hydrogen atom ([H])	98.5
C-H	CC(=O)NC[C]=NC[N+](=O)[O-] + hydrogen atom ([H])	99.6
N-H	CC(=O)[N]CC=NC[N+](=O)[O-] + hydrogen atom ([H])	109.2

N#Cc1cccc(NCS)c1

bond	radicals formed	bond dissociation enthalpy (kcal/mol)
C-S	[CH2]Nc1cccc(C#N)c1 + sulfanyl radical ([SH])	66.9
C-N	N#Cc1cccc([NH])c1 + [CH2]S	69.8
S-H	N#Cc1cccc(NC[S])c1 + hydrogen atom ([H])	87.8
C-H	N#Cc1cccc(N[CH]S)c1 + hydrogen atom ([H])	89.5
N-H	N#Cc1cccc([N]CS)c1 + hydrogen atom ([H])	91.1
C-N	N#Cc1c[c]ccc1 + [NH]CS	101.7
C-H	N#Cc1cc[c]c(NCS)c1 + hydrogen atom ([H])	112.6
C-H	N#Cc1c[c]cc(NCS)c1 + hydrogen atom ([H])	113.3
C-H	N#Cc1[c]c(NCS)ccc1 + hydrogen atom ([H])	113.9
C-H	N#Cc1[c]ccc(NCS)c1 + hydrogen atom ([H])	115.6
C-C	[C]#N + SCNc1c[c]ccc1	133.7